# Calculated heats of reaction (gas phase, 298.15 K, from a machine-learned potential, ±0.7 kcal/mol)

reaction,type,reaction enthalpy (kcal/mol),ΔG (kcal/mol),log10 K
N=C(CC1CC1)OCc1cccs1 + methane (C) → CC(=N)OCc1cccs1 + methylcyclopropane (CC1CC1),exchange of groups with methane,3.1,0.8,-0.6
N=C(CC1CC1)OCc1cccs1 + hydrogen ([H][H]) → CC(C)CC(=N)OCc1cccs1,opening of the three-membered ring with hydrogen,-37.7,-29.6,21.7